Enthalpies of isomers (calculated, gas phase, 298.15 K)

C10H16O3 (±0.02 eV):

isomer: ΔH relative to the lowest isomer listed (eV)
- CC(=O)O[C@H]1CC[C@H](C(C)=O)CC1: 0.000
- CC(=O)[C@@H]1C[C@@H](C(C)(C)C)OC1=O: 0.049
- CC(=O)[C@@H]1C[C@H](C(C)(C)C)C(=O)O1: 0.192
- O=C(O)C[C@@H]1C=CCC[C@H]1CCO: 0.575
- CC(=O)CC(=O)C(=O)CC(C)(C)C: 0.780
- CC(=O)O[C@H]1CC[C@H]([C@@H]2CO2)CC1: 1.219
- C=C[C@@H](OC(=O)CCOC)C(=C)C: 2.171
- C=C[C@@H](CCO)O/C=C/CC(C)=O: 2.414

C8H12N2O (±0.02 eV):

- COc1ncc(C(C)C)cn1: 0.000
- CN(C)[C@@H]1CC[C@H](C#N)C1=O: 0.749
- C=C(C)C/N=C(\CC#N)OC: 1.248
- C#CC[C@@H]1C(=O)N[C@H]1N(C)C: 2.245

C6H7F3O2 (±0.009 eV):

- O=C(O)C[C@@H]1C[C@H]1C(F)(F)F: 0.000
- O=C(O)C[C@@H]1C[C@@H]1C(F)(F)F: 0.063

C12H14N2O2 (±0.011 eV):

- CN(C)/C=C/C=C/c1ccc([N+](=O)[O-])cc1: 0.000
- CN(C)/C=C/C=C\c1ccc([N+](=O)[O-])cc1: 0.088
- CN(C)/C=C\C=C\c1ccc([N+](=O)[O-])cc1: 0.194
- CN(C)/C=C\C=C/c1ccc([N+](=O)[O-])cc1: 0.296

C8H17NS2 (±0.009 eV):

- CS[C@@]1(S)CCC[C@@H](CN)C1: 0.000
- CS[C@@]1(S)CCC[C@H](CN)C1: 0.007

C11H13N (±0.01 eV):

- C=C(N)/C=C/Cc1ccccc1: 0.000
- C=C(N)/C=C\Cc1ccccc1: 0.117

C9H10N2O2S2 (±0.03 eV):

- CSc1nc2ccc(S(C)(=O)=O)cc2[nH]1: 0.000
- CSc1ccc2nc(S(C)(=O)=O)[nH]c2c1: 0.304
- CSCNS(=O)(=O)c1cccc(C#N)c1: 0.838
- CSc1cccc(S(=O)(=O)NCC#N)c1: 0.926
- CSCCOc1ccc(S)c2nonc12: 3.150

C5H2F6N2O2 (±0.03 eV):

- FC(F)(F)Oc1cc(OC(F)(F)F)[nH]n1: 0.000
- FC(F)(F)Cc1noc(OC(F)(F)F)n1: 0.214